Bond dissociation enthalpies (calculated, isolated molecules, 298.15 K, from a machine-learned potential, ±0.02 eV)

NCCC(=O)c1ccccc1

bond: radicals formed | bond dissociation enthalpy (eV)
- C-N: amino radical, [NH2] + [CH2]CC(=O)c1ccccc1 | 3.770
- C-C: [CH2]N + [CH2]C(=O)c1ccccc1 | 3.401
- C-C: [CH2]CN + O=[C]c1ccccc1 | 3.723
- C-C: NCC[C]=O + phenyl radical, [c]1ccccc1 | 4.267
- N-H: [NH]CCC(=O)c1ccccc1 + hydrogen atom, [H] | 4.365
- C-H: N[CH]CC(=O)c1ccccc1 + hydrogen atom, [H] | 4.005
- C-H: NC[CH]C(=O)c1ccccc1 + hydrogen atom, [H] | 4.053
- C-H: NCCC(=O)c1[c]cccc1 + hydrogen atom, [H] | 4.847
- C-H: NCCC(=O)c1c[c]ccc1 + hydrogen atom, [H] | 4.887
- C-H: NCCC(=O)c1cc[c]cc1 + hydrogen atom, [H] | 4.892

NCCC=O

- C-N: amino radical, [NH2] + [CH2]CC=O | 3.755
- C-C: [CH2]N + [CH2]C=O | 3.331
- C-C: [CH2]CN + formyl radical, [CH]=O | 3.693
- N-H: [NH]CCC=O + hydrogen atom, [H] | 4.372
- C-H: N[CH]CC=O + hydrogen atom, [H] | 3.988
- C-H: NC[CH]C=O + hydrogen atom, [H] | 4.008
- C-H: NCC[C]=O + hydrogen atom, [H] | 3.887